Geometry, calculated (gas phase, Å, at the energy minimum)

CONC(=O)NF, C2H5FN2O2:

12
C2H5FN2O2
C 0.566 0.225 1.979
O -0.542 0.550 1.141
N -0.122 0.569 -0.182
C -0.270 -0.614 -0.851
O -0.388 -1.706 -0.357
N -0.088 -0.505 -2.255
F -0.485 0.775 -2.713
H 0.939 -0.769 1.741
H 1.355 0.967 1.870
H 0.169 0.241 2.990
H -0.407 1.414 -0.650
H -0.726 -1.147 -2.714

Rotational constants (GHz): 5.484, 1.685, 1.372

N#CC(=O)CCC(=O)CCl, C6H6ClNO2:

16
C6H6ClNO2
N -1.260 -3.653 2.059
C -0.790 -2.664 1.687
C -0.177 -1.423 1.169
O 0.189 -0.567 1.933
C -0.047 -1.351 -0.327
C 0.548 -0.028 -0.760
C -0.385 1.118 -0.439
O -1.568 0.951 -0.253
C 0.197 2.508 -0.305
Cl 1.487 2.831 -1.488
H 0.565 -2.195 -0.650
H -1.041 -1.501 -0.751
H 0.724 -0.022 -1.836
H 1.514 0.150 -0.288
H 0.633 2.605 0.688
H -0.589 3.242 -0.439

Rotational constants (GHz): 3.287, 0.476, 0.468

FC(F)(F)O[C@@]12CCC[C@@H]1NCC2, C8H12F3NO:

25
C8H12F3NO
F 2.413 -0.199 2.365
C 2.050 0.892 1.673
F 2.317 1.943 2.437
F 2.853 0.943 0.602
O 0.751 0.904 1.372
C 0.277 0.205 0.187
C 0.861 -1.197 -0.006
C -0.316 -1.996 -0.566
C -1.484 -1.508 0.295
C -1.260 -0.002 0.392
N -1.943 0.741 -0.672
C -1.006 1.796 -1.063
C 0.369 1.129 -1.031
H 1.136 -1.613 0.962
H 1.744 -1.198 -0.643
H -0.484 -1.747 -1.616
H -0.155 -3.071 -0.508
H -2.468 -1.745 -0.109
H -1.413 -1.957 1.286
H -1.548 0.414 1.356
H -2.074 0.122 -1.465
H -1.055 2.597 -0.323
H -1.272 2.211 -2.032
H 1.208 1.815 -0.961
H 0.497 0.520 -1.929

Rotational constants (GHz): 1.382, 0.613, 0.524

FC(F)(F)O[C@@]12CCC[C@H]1NCC2, C8H12F3NO:

25
C8H12F3NO
F 1.445 0.686 2.440
C 0.113 0.636 2.321
F -0.283 -0.479 2.955
F -0.398 1.663 2.988
O -0.316 0.693 1.062
C 0.440 0.008 0.006
C 0.658 -1.454 0.339
C -0.766 -2.066 0.179
C -1.616 -1.041 -0.633
C -0.556 -0.086 -1.142
N -0.810 1.279 -1.558
C 0.530 1.914 -1.447
C 1.440 0.996 -0.559
H 1.339 -1.861 -0.409
H 1.096 -1.641 1.315
H -1.214 -2.246 1.153
H -0.711 -3.025 -0.333
H -2.181 -1.511 -1.434
H -2.316 -0.520 0.019
H -0.009 -0.581 -1.954
H -1.420 1.703 -0.870
H 0.427 2.911 -1.025
H 0.964 2.016 -2.440
H 1.982 1.548 0.202
H 2.162 0.461 -1.175

Rotational constants (GHz): 1.177, 0.744, 0.599

CS/C=C/[C@@H](O)P(C)C, C6H13OPS:

22
C6H13OPS
C 2.940 1.751 2.278
S 1.343 2.024 1.489
C 1.158 0.487 0.675
C 0.537 0.367 -0.502
C 0.227 -0.938 -1.146
O 0.947 -1.968 -0.483
P -1.591 -1.397 -1.153
C -2.288 0.022 -2.086
C -2.066 -0.944 0.557
H 3.732 1.678 1.537
H 2.912 0.848 2.884
H 3.126 2.605 2.924
H 1.516 -0.389 1.200
H 0.205 1.254 -1.028
H 0.518 -0.884 -2.203
H 0.617 -2.809 -0.812
H -1.916 0.010 -3.110
H -2.050 0.981 -1.626
H -3.371 -0.086 -2.125
H -1.481 -1.543 1.255
H -3.119 -1.180 0.705
H -1.895 0.111 0.771

Rotational constants (GHz): 2.141, 0.534, 0.492